## Calculated reaction thermochemistry (isolated molecules, 298.15 K, machine-learned potential, ±0.7 kcal/mol)

reaction,ΔH (kcal/mol),Gibbs energy of reaction (kcal/mol)
C#Cc1nc(OC(C)=O)c[nH]1 + C → C#Cc1nc(OC=O)c[nH]1 + CC,10.3,10.1